**Computed conformers of CC(=O)[C@@H]1C(=O)NC(=O)[C@H]1P(C)C (gas phase, atoms numbered as in the SMILES, hydrogens last, ±0.4 kJ/mol)**

conformer: shape, relative energy (kJ/mol)
1: C1-C2-C4-C5 -76°; C8-C10-P11-C12 40°, 0.00
2: C1-C2-C4-C5 -72°; C8-C10-P11-C12 -175°, 2.02
3: C1-C2-C4-C5 -73°; C8-C10-P11-C12 168°, 9.22
4: C1-C2-C4-C5 37°; C8-C10-P11-C12 -72°, 11.82